Distorted molecules: calculated positions (Å), displacements from the relaxed shape (Å), forces (eV/Å, ±0.009) and work on the way back, half of force times distance (eV); atoms in the order of the SMILES, hydrogens last

## C/C=C\OCC=O

Positions:
C1 -1.171 -0.914 1.939
C2 -0.972 0.458 1.364
C3 -0.573 0.659 0.086
O4 -0.264 -0.324 -0.757
C5 0.582 0.047 -1.857
C6 1.992 0.252 -1.410
O7 2.819 0.734 -2.085
H8 -2.215 -1.111 2.159
H9 -0.564 -1.026 2.870
H10 -0.836 -1.697 1.243
H11 -1.288 1.281 1.963
H12 -0.454 1.672 -0.276
H13 0.550 -0.762 -2.578
H14 0.198 0.954 -2.287
H15 2.217 -0.105 -0.388

Displacements:
C1 0.001 0.015 0.000
C2 0.022 0.029 0.022
C3 -0.009 -0.006 -0.019
O4 0.011 0.026 0.014
C5 0.020 0.004 -0.023
C6 -0.005 0.023 -0.026
O7 -0.021 -0.001 -0.006
H8 0.004 0.002 -0.018
H9 0.044 -0.004 0.003
H10 0.003 0.004 -0.008
H11 -0.048 -0.017 0.025
H12 0.002 0.005 0.018
H13 0.013 -0.004 -0.006
H14 -0.015 -0.007 0.026
H15 -0.003 0.046 -0.017

Forces:
C1 0.961 -0.331 0.257
C2 -0.005 -1.050 -1.347
C3 -0.261 1.238 2.002
O4 0.546 -1.211 -1.166
C5 -0.961 -0.205 0.930
C6 -1.304 -1.173 1.908
O7 2.080 1.283 -1.844
H8 -0.118 0.047 0.204
H9 -0.612 0.028 -0.551
H10 -0.079 0.346 0.188
H11 0.046 0.615 0.087
H12 -0.025 0.119 -0.232
H13 -0.096 -0.071 -0.071
H14 -0.063 0.415 -0.477
H15 -0.108 -0.050 0.113

Work:
C1 0.002
C2 0.030
C3 0.022
O4 0.021
C5 0.021
C6 0.035
O7 0.017
H8 0.002
H9 0.014
H10 0.000
H11 0.005
H12 0.002
H13 0.000
H14 0.007
H15 0.002

Sum of the work: 0.180 eV. Energy above the relaxed shape: 0.178 eV

## CC(=O)C[C@@H](CN)C(=O)O

Positions:
C1 2.661 -0.786 1.851
C2 1.253 -0.424 1.458
O3 0.375 -0.086 2.226
C4 0.910 -0.537 -0.040
C5 -0.618 -0.212 -0.427
C6 -0.792 1.178 -0.401
N7 -2.192 1.633 -0.316
C8 -0.931 -0.974 -1.619
O9 -0.396 -1.766 -2.215
O10 -2.121 -0.615 -2.262
H11 3.388 -0.161 1.262
H12 2.804 -1.676 1.584
H13 2.741 -0.627 2.817
H14 1.565 -0.006 -0.741
H15 1.015 -1.726 -0.363
H16 -1.249 -0.674 0.369
H17 -0.240 1.698 0.543
H18 -0.282 1.759 -1.323
H19 -2.666 1.346 0.527
H20 -2.415 2.461 -0.603
H21 -2.465 0.091 -1.561

Displacements:
C1 0.041 -0.040 0.070
C2 0.047 -0.003 0.077
O3 -0.006 -0.039 0.036
C4 0.042 0.070 0.041
C5 -0.045 0.055 -0.018
C6 0.017 -0.065 0.027
N7 0.059 0.111 0.135
C8 0.077 -0.030 0.090
O9 -0.017 0.059 0.018
O10 0.039 -0.107 -0.040
H11 0.065 0.004 0.078
H12 -0.020 0.122 0.004
H13 -0.024 -0.089 -0.019
H14 0.004 -0.001 -0.063
H15 -0.063 -0.086 -0.004
H16 -0.045 0.007 -0.015
H17 0.071 0.012 0.108
H18 0.087 0.088 0.008
H19 -0.016 0.010 0.066
H20 0.015 -0.033 0.059
H21 0.022 -0.150 0.109

Forces:
C1 -1.464 7.070 -3.035
C2 -0.836 0.512 -1.452
O3 0.543 -0.213 0.315
C4 -1.210 -3.254 -1.032
C5 2.952 -3.921 3.248
C6 0.895 7.978 0.495
N7 1.305 -7.275 1.292
C8 -5.839 4.310 -1.360
O9 5.726 -6.022 -2.449
O10 -0.894 3.003 4.078
H11 -0.742 -0.428 0.643
H12 1.329 -7.351 -1.906
H13 0.740 0.616 4.639
H14 0.088 -0.021 0.424
H15 0.089 2.919 0.910
H16 0.424 0.291 -0.203
H17 -0.792 -1.647 -2.040
H18 -1.209 -1.501 1.762
H19 0.236 0.257 -0.006
H20 -1.238 5.926 -1.936
H21 -0.105 -1.251 -2.389

Work:
C1 0.278
C2 0.076
O3 -0.008
C4 0.160
C5 0.203
C6 0.245
N7 0.278
C8 0.351
O9 0.248
O10 0.260
H11 0.000
H12 0.466
H13 0.080
H14 0.013
H15 0.130
H16 0.007
H17 0.148
H18 0.112
H19 0.001
H20 0.164
H21 0.038

Sum of the work: 3.250 eV. Energy above the relaxed shape: 3.212 eV

## COCc1ccc(COC)s1

Positions:
C1 0.484 3.164 2.002
O2 1.093 3.166 0.728
C3 0.235 2.675 -0.280
C4 -0.117 1.229 -0.114
C5 -1.361 0.675 -0.006
C6 -1.325 -0.741 0.124
C7 0.075 -1.289 0.128
C8 0.375 -2.669 0.254
O9 1.172 -3.116 -0.823
C10 0.463 -3.134 -2.044
S11 1.108 0.021 -0.041
H12 1.201 3.593 2.695
H13 -0.425 3.774 1.999
H14 0.228 2.152 2.324
H15 -0.700 3.250 -0.304
H16 0.764 2.841 -1.217
H17 -2.266 1.265 -0.027
H18 -2.199 -1.369 0.213
H19 -0.527 -3.286 0.349
H20 0.984 -2.814 1.145
H21 0.145 -2.130 -2.339
H22 1.139 -3.532 -2.795
H23 -0.419 -3.777 -1.973

Displacements:
C1 0.000 0.000 0.000
O2 0.000 0.000 0.000
C3 0.000 0.000 0.000
C4 0.000 0.000 0.000
C5 0.000 0.000 0.000
C6 0.000 0.000 0.000
C7 0.128 -0.049 0.000
C8 0.000 0.000 0.000
O9 0.000 0.000 0.000
C10 0.000 0.000 0.000
S11 0.000 0.000 0.000
H12 0.000 0.000 0.000
H13 0.000 0.000 0.000
H14 0.000 0.000 0.000
H15 0.000 0.000 0.000
H16 0.000 0.000 0.000
H17 0.000 0.000 0.000
H18 0.000 0.000 0.000
H19 0.000 0.000 0.000
H20 0.000 0.000 0.000
H21 0.000 0.000 0.000
H22 0.000 0.000 0.000
H23 0.000 0.000 0.000

Forces:
C1 -0.021 0.013 -0.009
O2 0.022 0.028 0.017
C3 0.097 -0.029 -0.033
C4 0.212 -0.204 0.019
C5 0.075 -0.871 0.098
C6 3.167 -0.880 -0.070
C7 -6.191 4.018 -0.103
C8 1.296 -1.895 0.332
O9 0.239 -0.483 -0.211
C10 0.023 0.036 -0.003
S11 1.002 0.563 -0.102
H12 0.006 0.003 0.003
H13 0.007 -0.007 0.003
H14 0.000 -0.005 0.001
H15 0.011 -0.040 -0.002
H16 -0.006 0.018 0.022
H17 -0.015 -0.036 0.007
H18 0.088 -0.095 0.014
H19 -0.047 0.232 -0.014
H20 0.065 -0.339 0.038
H21 -0.008 -0.015 -0.011
H22 -0.003 0.001 0.009
H23 -0.019 -0.014 -0.005

Work:
C1 0.000
O2 0.000
C3 0.000
C4 0.000
C5 0.000
C6 0.000
C7 0.495
C8 0.000
O9 0.000
C10 0.000
S11 0.000
H12 0.000
H13 0.000
H14 0.000
H15 0.000
H16 0.000
H17 0.000
H18 0.000
H19 0.000
H20 0.000
H21 0.000
H22 0.000
H23 0.000

Sum of the work: 0.495 eV. Energy above the relaxed shape: 0.534 eV

## C/N=C(/C[SiH3])SC

Positions:
C1 0.974 -2.208 -1.534
N2 1.300 -0.897 -1.036
C3 0.539 -0.399 -0.123
C4 0.809 0.941 0.449
Si5 -0.207 2.290 -0.547
S6 -0.932 -1.290 0.445
C7 -1.501 -0.328 1.837
H8 0.882 -2.958 -0.758
H9 1.806 -2.525 -2.207
H10 0.023 -2.224 -2.099
H11 0.603 1.088 1.510
H12 1.887 1.164 0.195
H13 0.115 3.595 -0.034
H14 0.189 2.165 -2.009
H15 -1.634 2.029 -0.377
H16 -1.803 0.691 1.554
H17 -2.395 -0.867 2.153
H18 -0.782 -0.306 2.657

Displacements:
C1 -0.012 0.005 0.020
N2 -0.003 0.006 -0.019
C3 -0.004 0.011 0.001
C4 -0.003 -0.029 0.055
Si5 -0.032 0.022 0.002
S6 -0.033 0.003 0.009
C7 0.002 0.004 0.001
H8 -0.006 0.001 0.002
H9 0.029 -0.004 0.024
H10 -0.021 -0.033 0.009
H11 -0.007 0.027 0.050
H12 0.017 -0.010 -0.034
H13 -0.025 -0.010 -0.026
H14 0.012 -0.048 -0.032
H15 -0.010 0.005 0.018
H16 -0.006 0.020 0.012
H17 -0.012 0.000 -0.034
H18 -0.010 -0.007 0.018

Forces:
C1 0.465 -0.449 -1.325
N2 -0.708 0.698 1.169
C3 -0.004 -1.000 -0.269
C4 0.642 1.497 -1.241
Si5 0.873 -1.482 -0.456
S6 0.665 0.145 -0.437
C7 -0.398 0.378 0.148
H8 0.000 -0.085 0.417
H9 -0.799 0.175 0.405
H10 0.397 0.108 0.117
H11 0.170 -0.304 -0.140
H12 -1.037 -0.149 0.535
H13 0.148 0.656 0.224
H14 -0.258 0.120 0.748
H15 -0.291 0.005 -0.030
H16 0.169 -0.386 0.092
H17 0.050 0.107 0.161
H18 -0.086 -0.034 -0.119

Work:
C1 0.017
N2 0.008
C3 0.006
C4 0.057
Si5 0.031
S6 0.013
C7 0.000
H8 0.000
H9 0.007
H10 0.005
H11 0.008
H12 0.017
H13 0.008
H14 0.016
H15 -0.001
H16 0.004
H17 0.003
H18 0.001

Sum of the work: 0.199 eV. Energy above the relaxed shape: 0.202 eV

## CS/C=C/C#N

Positions:
C1 1.067 -1.881 0.799
S2 -0.610 -1.181 0.552
C3 -0.275 0.332 -0.138
C4 -1.229 1.200 -0.451
C5 -0.909 2.482 -1.034
N6 -0.708 3.424 -1.498
H7 1.048 -2.790 1.179
H8 1.642 -1.161 1.396
H9 1.606 -1.903 -0.233
H10 0.740 0.558 -0.259
H11 -2.290 0.932 -0.322

Displacements:
C1 -0.031 -0.053 0.046
S2 -0.016 0.056 -0.022
C3 0.018 0.013 -0.013
C4 0.037 0.018 0.009
C5 0.043 0.034 -0.001
N6 0.000 -0.057 0.003
H7 0.016 0.029 -0.014
H8 -0.021 0.020 -0.021
H9 0.021 -0.003 -0.017
H10 -0.005 -0.024 0.030
H11 0.021 -0.020 -0.011

Forces:
C1 1.257 5.370 -3.948
S2 -0.120 -1.552 0.612
C3 -0.232 -0.134 0.268
C4 -0.969 0.672 -0.427
C5 -2.870 -12.463 5.988
N6 2.616 11.967 -5.801
H7 -0.402 -4.002 1.860
H8 -0.204 -0.501 0.122
H9 -0.995 -0.170 1.690
H10 1.296 0.442 -0.276
H11 0.625 0.371 -0.088

Work:
C1 0.253
S2 0.049
C3 0.005
C4 0.014
C5 0.277
N6 0.350
H7 0.074
H8 0.004
H9 0.025
H10 0.013
H11 -0.003

Sum of the work: 1.059 eV. Energy above the relaxed shape: 0.980 eV

## C[S@@](=O)c1ccc(F)s1

Positions:
C1 -0.395 2.403 0.399
S2 -1.345 1.189 -0.630
O3 -0.975 1.459 -1.998
C4 -0.485 -0.269 -0.100
C5 0.416 -0.924 -0.871
C6 0.964 -2.153 -0.287
C7 0.477 -2.203 0.984
F8 0.774 -3.104 1.899
S9 -0.506 -0.898 1.548
H10 0.662 2.328 0.097
H11 -0.853 3.440 0.267
H12 -0.550 2.241 1.510
H13 0.460 -0.682 -1.923
H14 1.505 -2.845 -0.737

Displacements:
C1 0.020 -0.009 -0.004
S2 -0.003 -0.044 -0.042
O3 -0.035 0.004 -0.005
C4 -0.034 -0.052 -0.028
C5 0.083 0.025 0.040
C6 0.085 -0.045 -0.003
C7 0.016 -0.005 -0.018
F8 0.001 0.041 0.022
S9 0.077 0.021 0.049
H10 0.031 -0.025 -0.014
H11 -0.027 0.045 0.082
H12 -0.006 0.067 0.051
H13 -0.036 -0.027 0.013
H14 -0.024 -0.016 0.014

Forces:
C1 -0.876 0.765 1.025
S2 -0.638 0.604 2.410
O3 0.654 0.075 -1.728
C4 0.953 0.394 0.986
C5 -0.420 -1.456 -0.829
C6 -3.523 4.459 2.323
C7 0.660 0.015 0.121
F8 0.148 -0.615 0.276
S9 -0.290 0.013 -1.172
H10 -0.500 0.205 0.183
H11 0.718 -1.372 -0.459
H12 0.353 -0.381 -1.269
H13 0.354 0.118 -0.015
H14 2.408 -2.826 -1.852

Work:
C1 0.014
S2 0.063
O3 0.007
C4 0.040
C5 0.052
C6 0.254
C7 -0.004
F8 0.009
S9 0.040
H10 0.012
H11 0.059
H12 0.046
H13 0.008
H14 0.019

Sum of the work: 0.620 eV. Energy above the relaxed shape: 0.609 eV